Calculated positions (Å), a molecule relaxed and distorted. Atoms in the order of the SMILES, hydrogens last

C=C(C)[C@@H](O)/C=C/CN:

241 meV higher:
| atom | x (Å) | y (Å) | z (Å) |
| --- | --- | --- | --- |
| C1 | 2.703 | 0.735 | -1.164 |
| C2 | 1.473 | 0.956 | -0.696 |
| C3 | 0.480 | 1.789 | -1.513 |
| C4 | 1.055 | 0.387 | 0.642 |
| O5 | 0.648 | 1.421 | 1.531 |
| C6 | -0.073 | -0.589 | 0.488 |
| C7 | -1.271 | -0.460 | 1.050 |
| C8 | -2.408 | -1.433 | 0.903 |
| N9 | -2.189 | -2.613 | 0.082 |
| H10 | 3.019 | 1.123 | -2.123 |
| H11 | 3.420 | 0.152 | -0.600 |
| H12 | -0.418 | 1.139 | -1.680 |
| H13 | 0.083 | 2.579 | -0.824 |
| H14 | 0.860 | 2.160 | -2.361 |
| H15 | 1.915 | -0.146 | 1.064 |
| H16 | 1.382 | 2.033 | 1.611 |
| H17 | 0.155 | -1.443 | -0.142 |
| H18 | -1.459 | 0.408 | 1.672 |
| H19 | -2.709 | -1.769 | 1.899 |
| H20 | -3.273 | -0.901 | 0.504 |
| H21 | -1.413 | -3.152 | 0.443 |
| H22 | -1.940 | -2.344 | -0.861 |

Relaxed:
| atom | x (Å) | y (Å) | z (Å) |
| --- | --- | --- | --- |
| C1 | 2.703 | 0.735 | -1.164 |
| C2 | 1.473 | 0.956 | -0.696 |
| C3 | 0.447 | 1.757 | -1.438 |
| C4 | 1.055 | 0.387 | 0.642 |
| O5 | 0.648 | 1.421 | 1.531 |
| C6 | -0.073 | -0.589 | 0.488 |
| C7 | -1.271 | -0.460 | 1.050 |
| C8 | -2.408 | -1.433 | 0.903 |
| N9 | -2.189 | -2.613 | 0.082 |
| H10 | 3.019 | 1.123 | -2.123 |
| H11 | 3.420 | 0.152 | -0.600 |
| H12 | -0.418 | 1.139 | -1.680 |
| H13 | 0.083 | 2.579 | -0.824 |
| H14 | 0.860 | 2.160 | -2.361 |
| H15 | 1.915 | -0.146 | 1.064 |
| H16 | 1.382 | 2.033 | 1.611 |
| H17 | 0.155 | -1.443 | -0.142 |
| H18 | -1.459 | 0.408 | 1.672 |
| H19 | -2.709 | -1.769 | 1.899 |
| H20 | -3.273 | -0.901 | 0.504 |
| H21 | -1.413 | -3.152 | 0.443 |
| H22 | -1.940 | -2.344 | -0.861 |